House of single atoms of O and Si, Si6O10, computed:

Start (Å):
O (-3.34, -0.06, 0.07); Si (-1.79, 0.00, 0.02); Si (-0.25, 0.01, -0.06); O (1.42, 0.04, -0.09); O (2.98, -0.01, -0.01); O (3.27, 1.18, -0.00); O (3.37, 2.84, -0.01); O (3.37, 4.37, -0.03); Si (2.44, 5.47, 0.03); O (1.17, 6.61, 0.01); Si (0.17, 7.64, 0.13); O (-0.97, 6.90, 0.02); Si (-2.08, 5.88, -0.05); O (-3.12, 4.69, -0.03); O (-3.54, 3.23, 0.04); Si (-3.31, 1.53, 0.06)

Relaxed: Si4O6, Si2O2 and O2
Energy released: 31.1 eV, ±2%

Relaxed positions (Å):
O -5.14 -0.39 0.40
Si -3.49 -0.52 0.47
Si -0.53 1.86 0.36
O 1.02 2.51 0.52
O 3.78 0.96 0.81
O 4.17 1.97 0.27
O 1.09 4.34 -1.60
O 2.56 4.33 -1.49
Si 3.46 5.68 -1.06
O 2.39 6.68 -0.32
Si 1.16 6.78 0.79
O 0.67 5.20 0.88
Si 0.51 3.94 -0.11
O -1.02 3.35 -0.26
O -5.96 2.34 0.16
Si -4.88 1.28 0.27

Heated to 2200 K, 1.5 ps at each temperature: Si4O6, 2 SiO and O2 (oxygen)

* * *

Wheel of single atoms of C and O, C13O14:

Start (Å):
O (4.16, -0.03, -0.06); C (3.87, 1.55, 0.10); O (3.21, 2.65, -0.05); C (2.10, 3.70, 0.03); O (0.70, 4.16, 0.13); C (-0.66, 4.01, 0.18); O (-2.08, 3.62, -0.08); C (-3.17, 2.67, 0.02); O (-3.79, 1.31, -0.00); C (-4.10, 0.03, -0.01); O (-3.82, -1.34, 0.09); C (-3.19, -2.72, -0.07); O (-2.09, -3.60, -0.02); C (-0.69, -4.06, 0.07); O (0.77, -4.02, -0.01); C (2.16, -3.61, 0.02); O (3.12, -2.57, -0.01); C (3.85, -1.32, 0.11); O (-2.81, 0.03, -0.01); C (-1.48, 0.03, -0.02); O (0.05, -0.05, 0.01); C (1.32, 0.03, -0.03); O (2.69, -0.05, 0.04); C (0.03, -2.81, 0.01); O (0.01, -1.45, -0.03); C (-0.10, 1.35, -0.02); O (0.04, 2.76, -0.01)

Relaxed: 3 CO2 (carbon dioxide), 2 C2O and 6 CO
Energy released: 83.4 eV, ±2%

Relaxed positions (Å):
O (5.82, -0.66, -0.49); C (5.98, 2.52, 0.84); O (5.75, 3.11, -0.09); C (2.87, 5.62, 0.34); O (2.70, 4.52, 0.51); C (-0.70, 3.94, 0.65); O (-3.97, 3.97, 0.56); C (-5.07, 4.11, 0.19); O (-6.16, 4.26, -0.18); C (-5.90, 0.44, -0.82); O (-5.17, -2.50, 0.20); C (-4.17, -3.05, -0.00); O (-3.19, -3.63, -0.21); C (-0.15, -5.58, -0.31); O (2.82, -4.01, -0.39); C (3.84, -4.52, -0.64); O (4.85, -5.03, -0.89); C (5.25, -1.64, -0.52); O (-5.63, 1.07, 0.08); C (-2.36, -0.58, 0.33); O (0.00, -0.10, 1.05); C (2.03, 1.64, -0.92); O (3.01, 1.17, -0.62); C (-0.16, -4.25, -0.06); O (-0.15, -3.11, 0.17); C (-1.09, -0.31, 0.72); O (-0.95, 2.86, 0.87)

Heated to 2200 K, 1.5 ps at each temperature: C3O, 3 CO2 and 7 CO (carbon monoxide)